Conformers of O=C(O)C(=O)CC(=O)c1ccncc1, calculated (gas phase, atoms numbered as in the SMILES, hydrogens last, from a machine-learned potential, ±0.4 kJ/mol)

conformer,shape,ΔE (kJ/mol)
1,O1-C2-O3-H15 178°; O1-C2-C4-O5 -173°; C2-C4-C6-C7 71°; C4-C6-C7-O8 10°; C6-C7-C9-C10 -2°; hydrogen bond O3-H···O5 2.06 Å,0.0
2,O1-C2-O3-H15 178°; O1-C2-C4-O5 -173°; C2-C4-C6-C7 73°; C4-C6-C7-O8 6°; C6-C7-C9-C10 -1°; hydrogen bond O3-H···O5 2.06 Å,0.1
3,O1-C2-O3-H15 179°; O1-C2-C4-O5 -176°; C2-C4-C6-C7 -167°; C4-C6-C7-O8 -108°; C6-C7-C9-C10 -174°; hydrogen bond O3-H···O5 2.04 Å,6.0
4,O1-C2-O3-H15 1°; O1-C2-C4-O5 159°; C2-C4-C6-C7 -67°; C4-C6-C7-O8 -4°; C6-C7-C9-C10 180°,8.5